Relaxed molecules, calculated positions (Å). Atoms in the order of the SMILES, hydrogens last

C=C(C)/N=C/C=C/NC(C)=O

Double bonds: C1=C2, N4=C5, C6=C7, C9=O11

| atom | x (Å) | y (Å) | z (Å) |
| --- | --- | --- | --- |
| C1 | -1.08 | -2.98 | 2.30 |
| C2 | -1.60 | -1.75 | 2.41 |
| C3 | -2.88 | -1.45 | 3.11 |
| N4 | -0.92 | -0.61 | 1.95 |
| C5 | -0.50 | -0.61 | 0.74 |
| C6 | 0.26 | 0.50 | 0.21 |
| C7 | 0.68 | 0.51 | -1.07 |
| N8 | 1.41 | 1.53 | -1.63 |
| C9 | 1.81 | 1.51 | -2.95 |
| C10 | 2.55 | 2.75 | -3.39 |
| O11 | 1.56 | 0.59 | -3.69 |
| H12 | -1.60 | -3.84 | 2.72 |
| H13 | -0.12 | -3.15 | 1.84 |
| H14 | -2.70 | -0.76 | 3.94 |
| H15 | -3.58 | -0.96 | 2.43 |
| H16 | -3.35 | -2.35 | 3.49 |
| H17 | -0.72 | -1.44 | 0.07 |
| H18 | 0.48 | 1.32 | 0.88 |
| H19 | 0.47 | -0.30 | -1.75 |
| H20 | 1.65 | 2.32 | -1.06 |
| H21 | 3.15 | 2.51 | -4.26 |
| H22 | 1.82 | 3.51 | -3.68 |
| H23 | 3.18 | 3.15 | -2.61 |

C=C[C@@H](S/C=C/C(N)=O)c1ccccc1

Double bonds: C1=C2, C5=C6, C7=O9
Aromatic bonds: C10:C11, C10:C15, C11:C12, C12:C13, C13:C14, C14:C15

| atom | x (Å) | y (Å) | z (Å) |
| --- | --- | --- | --- |
| C1 | -2.33 | 0.04 | -1.48 |
| C2 | -1.72 | 0.20 | -0.31 |
| C3 | -0.46 | -0.51 | 0.06 |
| S4 | 0.94 | 0.66 | 0.23 |
| C5 | 0.97 | 1.35 | -1.36 |
| C6 | 1.98 | 2.11 | -1.83 |
| C7 | 1.86 | 2.67 | -3.20 |
| N8 | 2.93 | 3.43 | -3.59 |
| O9 | 0.89 | 2.50 | -3.91 |
| C10 | -0.56 | -1.26 | 1.37 |
| C11 | -0.31 | -2.63 | 1.41 |
| C12 | -0.40 | -3.33 | 2.60 |
| C13 | -0.73 | -2.66 | 3.78 |
| C14 | -0.97 | -1.29 | 3.75 |
| C15 | -0.88 | -0.59 | 2.55 |
| H16 | -3.24 | 0.57 | -1.72 |
| H17 | -1.94 | -0.63 | -2.23 |
| H18 | -2.12 | 0.88 | 0.43 |
| H19 | -0.20 | -1.22 | -0.73 |
| H20 | 0.11 | 1.19 | -1.99 |
| H21 | 2.86 | 2.31 | -1.25 |
| H22 | 2.93 | 3.77 | -4.53 |
| H23 | 3.77 | 3.47 | -3.05 |
| H24 | -0.05 | -3.15 | 0.49 |
| H25 | -0.21 | -4.39 | 2.62 |
| H26 | -0.80 | -3.20 | 4.71 |
| H27 | -1.22 | -0.76 | 4.66 |
| H28 | -1.06 | 0.48 | 2.53 |